**Bond dissociation enthalpies (computed, isolated molecules, 298.15 K, ±0.6 kcal/mol)**

CC(=O)c1cc2cccc(CN)c2[nH]1:

bond	radicals formed	bond dissociation enthalpy (kcal/mol)
C-N	[CH2]c1cccc2cc(C(C)=O)[nH]c12 + [NH2]	74.5
C-H	CC(=O)c1cc2cccc([CH]N)c2[nH]1 + [H]	82.7
C-C	[CH3] + NCc1cccc2cc([C]=O)[nH]c12	87.0
C-H	[CH2]C(=O)c1cc2cccc(CN)c2[nH]1 + [H]	96.1
N-H	CC(=O)C1=Cc2cccc(CN)c2[N]1 + [H]	96.2
C-C	CC(=O)c1cc2ccc[c]c2[nH]1 + [CH2]N	99.4
N-H	CC(=O)c1cc2cccc(C[NH])c2[nH]1 + [H]	100.9
C-C	C[C]=O + NCc1cccc2c[c][nH]c12	108.0
C-H	CC(=O)c1cc2cc[c]c(CN)c2[nH]1 + [H]	112.9
C-H	CC(=O)c1cc2c[c]cc(CN)c2[nH]1 + [H]	113.1
C-H	CC(=O)c1cc2[c]ccc(CN)c2[nH]1 + [H]	113.3
C-H	CC(=O)c1[c]c2cccc(CN)c2[nH]1 + [H]	119.4

CC(=O)c1cc2cccc(CO)c2[nH]1:

bond	radicals formed	bond dissociation enthalpy (kcal/mol)
C-O	[CH2]c1cccc2cc(C(C)=O)[nH]c12 + [OH]	81.8
C-H	CC(=O)c1cc2cccc([CH]O)c2[nH]1 + [H]	82.5
C-C	[CH3] + O=[C]c1cc2cccc(CO)c2[nH]1	87.4
C-H	[CH2]C(=O)c1cc2cccc(CO)c2[nH]1 + [H]	96.1
N-H	CC(=O)C1=Cc2cccc(CO)c2[N]1 + [H]	96.3
C-C	CC(=O)c1cc2ccc[c]c2[nH]1 + [CH2]O	102.5
O-H	CC(=O)c1cc2cccc(C[O])c2[nH]1 + [H]	105.6
C-C	C[C]=O + OCc1cccc2c[c][nH]c12	108.0
C-H	CC(=O)c1cc2cc[c]c(CO)c2[nH]1 + [H]	113.0
C-H	CC(=O)c1cc2c[c]cc(CO)c2[nH]1 + [H]	113.2
C-H	CC(=O)c1cc2[c]ccc(CO)c2[nH]1 + [H]	113.3
C-H	CC(=O)c1[c]c2cccc(CO)c2[nH]1 + [H]	119.6

CC(=O)c1cc2cccc(N(C)C)c2[nH]1:

bond	radicals formed	bond dissociation enthalpy (kcal/mol)
C-N	C[N]c1cccc2cc(C(C)=O)[nH]c12 + [CH3]	65.5
C-C	[CH3] + CN(C)c1cccc2cc([C]=O)[nH]c12	87.6
N-H	CC(=O)C1=Cc2cccc(N(C)C)c2[N]1 + [H]	90.0
C-H	[CH2]N(C)c1cccc2cc(C(C)=O)[nH]c12 + [H]	91.0
C-N	CC(=O)c1cc2ccc[c]c2[nH]1 + C[N]C	95.7
C-H	[CH2]C(=O)c1cc2cccc(N(C)C)c2[nH]1 + [H]	96.1
C-C	C[C]=O + CN(C)c1cccc2c[c][nH]c12	108.9
C-H	CC(=O)c1cc2c[c]cc(N(C)C)c2[nH]1 + [H]	112.7
C-H	CC(=O)c1cc2cc[c]c(N(C)C)c2[nH]1 + [H]	112.7
C-H	CC(=O)c1cc2[c]ccc(N(C)C)c2[nH]1 + [H]	113.8
C-H	CC(=O)c1[c]c2cccc(N(C)C)c2[nH]1 + [H]	119.5

CC(=O)c1cc2cccc(O)c2[nH]1:

bond	radicals formed	bond dissociation enthalpy (kcal/mol)
O-H	CC(=O)c1cc2cccc([O])c2[nH]1 + [H]	80.9
C-C	[CH3] + O=[C]c1cc2cccc(O)c2[nH]1	87.6
N-H	CC(=O)C1=Cc2cccc(O)c2[N]1 + [H]	90.1
C-H	[CH2]C(=O)c1cc2cccc(O)c2[nH]1 + [H]	96.2
C-C	C[C]=O + Oc1cccc2c[c][nH]c12	108.6
C-O	CC(=O)c1cc2ccc[c]c2[nH]1 + [OH]	112.1
C-H	CC(=O)c1cc2c[c]cc(O)c2[nH]1 + [H]	113.1
C-H	CC(=O)c1cc2cc[c]c(O)c2[nH]1 + [H]	113.8
C-H	CC(=O)c1cc2[c]ccc(O)c2[nH]1 + [H]	114.2
C-H	CC(=O)c1[c]c2cccc(O)c2[nH]1 + [H]	119.8

CC(=O)c1cc2cccc(S)c2[nH]1:

bond	radicals formed	bond dissociation enthalpy (kcal/mol)
S-H	CC(=O)c1cc2cccc([S])c2[nH]1 + [H]	77.0
C-C	[CH3] + O=[C]c1cc2cccc(S)c2[nH]1	87.8
C-S	CC(=O)c1cc2ccc[c]c2[nH]1 + [SH]	90.0
N-H	CC(=O)C1=Cc2cccc(S)c2[N]1 + [H]	94.7
C-H	[CH2]C(=O)c1cc2cccc(S)c2[nH]1 + [H]	96.1
C-C	C[C]=O + Sc1cccc2c[c][nH]c12	108.5
C-H	CC(=O)c1cc2c[c]cc(S)c2[nH]1 + [H]	113.2
C-H	CC(=O)c1cc2[c]ccc(S)c2[nH]1 + [H]	113.4
C-H	CC(=O)c1cc2cc[c]c(S)c2[nH]1 + [H]	113.9
C-H	CC(=O)c1[c]c2cccc(S)c2[nH]1 + [H]	119.6

CC(=O)c1cccc2cc(-c3ccccc3)[nH]c12:

bond	radicals formed	bond dissociation enthalpy (kcal/mol)
C-C	[CH3] + O=[C]c1cccc2cc(-c3ccccc3)[nH]c12	86.6
N-H	CC(=O)c1cccc2c1[N]C(c1ccccc1)=C2 + [H]	96.3
C-H	[CH2]C(=O)c1cccc2cc(-c3ccccc3)[nH]c12 + [H]	96.5
C-C	C[C]=O + [c]1cccc2cc(-c3ccccc3)[nH]c12	104.6
C-H	CC(=O)c1cccc2cc(-c3[c]cccc3)[nH]c12 + [H]	112.1
C-H	CC(=O)c1[c]ccc2cc(-c3ccccc3)[nH]c12 + [H]	112.4
C-H	CC(=O)c1cccc2cc(-c3c[c]ccc3)[nH]c12 + [H]	112.7
C-H	CC(=O)c1cc[c]c2cc(-c3ccccc3)[nH]c12 + [H]	113.0
C-H	CC(=O)c1cccc2cc(-c3cc[c]cc3)[nH]c12 + [H]	113.0
C-H	CC(=O)c1c[c]cc2cc(-c3ccccc3)[nH]c12 + [H]	113.2
C-H	CC(=O)c1cccc2[c]c(-c3ccccc3)[nH]c12 + [H]	119.7
C-C	CC(=O)c1cccc2c[c][nH]c12 + [c]1ccccc1	126.4

CC(=O)c1cccc2cc(Br)[nH]c12:

bond	radicals formed	bond dissociation enthalpy (kcal/mol)
C-Br	CC(=O)c1cccc2c[c][nH]c12 + [Br]	86.6
C-C	[CH3] + O=[C]c1cccc2cc(Br)[nH]c12	86.9
N-H	CC(=O)c1cccc2c1[N]C(Br)=C2 + [H]	95.8
C-H	[CH2]C(=O)c1cccc2cc(Br)[nH]c12 + [H]	96.7
C-C	C[C]=O + Brc1cc2ccc[c]c2[nH]1	104.4
C-H	CC(=O)c1[c]ccc2cc(Br)[nH]c12 + [H]	112.5
C-H	CC(=O)c1cc[c]c2cc(Br)[nH]c12 + [H]	113.2
C-H	CC(=O)c1c[c]cc2cc(Br)[nH]c12 + [H]	113.4
C-H	CC(=O)c1cccc2[c]c(Br)[nH]c12 + [H]	121.2

CC(=O)c1cccc2cc(C(C)(C)C)[nH]c12:

bond	radicals formed	bond dissociation enthalpy (kcal/mol)
C-C	C[C](C)c1cc2cccc(C(C)=O)c2[nH]1 + [CH3]	73.6
C-C	[CH3] + CC(C)(C)c1cc2cccc([C]=O)c2[nH]1	86.4
C-H	[CH2]C(=O)c1cccc2cc(C(C)(C)C)[nH]c12 + [H]	96.5
N-H	CC(=O)c1cccc2c1[N]C(C(C)(C)C)=C2 + [H]	97.0
C-H	[CH2]C(C)(C)c1cc2cccc(C(C)=O)c2[nH]1 + [H]	102.4
C-C	C[C]=O + CC(C)(C)c1cc2ccc[c]c2[nH]1	104.8
C-C	CC(=O)c1cccc2c[c][nH]c12 + C[C](C)C	108.3
C-H	CC(=O)c1[c]ccc2cc(C(C)(C)C)[nH]c12 + [H]	112.3
C-H	CC(=O)c1cc[c]c2cc(C(C)(C)C)[nH]c12 + [H]	112.8
C-H	CC(=O)c1c[c]cc2cc(C(C)(C)C)[nH]c12 + [H]	113.2
C-H	CC(=O)c1cccc2[c]c(C(C)(C)C)[nH]c12 + [H]	119.6